Dissociation curves (calculated, gas phase, molecules kept rigid in the shapes that they have in contact, zero with the same shapes far apart, ±0.4 kJ/mol)

**urea, NC(N)=O and butane, CCCC, O···C**

| distance (Å) | energy (kJ/mol) |
| --- | --- |
| 3.10 | -3 |
| 3.30 | -9 |
| 3.50 | -10 |
| 3.70 | -10 |
| 3.90 | -8 |
| 4.20 | -6 |
| 4.50 | -4 |
| 5.00 | -2 |
| 5.50 | -1 |
| 6.50 | 0 |
| 7.50 | 0 |
| 9.50 | 0 |

**ammonium, [NH4+] and hydrogen sulfide, S, H···S**

| distance (Å) | energy (kJ/mol) |
| --- | --- |
| 1.82 | -33 |
| 2.02 | -52 |
| 2.22 | -57 |
| 2.42 | -54 |
| 2.62 | -49 |
| 2.92 | -39 |
| 3.22 | -31 |
| 3.72 | -21 |
| 4.22 | -15 |
| 5.22 | -8 |
| 6.22 | -4 |
| 8.22 | -2 |

**cyclohexene, C1=CCCCC1 and chlorobenzene, Clc1ccccc1, C···Cl**

| distance (Å) | energy (kJ/mol) |
| --- | --- |
| 3.64 | -6 |
| 3.84 | -11 |
| 4.04 | -12 |
| 4.24 | -11 |
| 4.44 | -10 |
| 4.74 | -8 |
| 5.04 | -6 |
| 5.54 | -4 |
| 6.04 | -2 |
| 7.04 | -1 |
| 8.04 | 0 |
| 10.04 | 0 |

**[SiH3]C1=CC1 and methanethiol, CS, Si···S**

| distance (Å) | energy (kJ/mol) |
| --- | --- |
| 3.35 | -7 |
| 3.55 | -12 |
| 3.75 | -13 |
| 3.95 | -12 |
| 4.15 | -11 |
| 4.45 | -8 |
| 4.75 | -6 |
| 5.25 | -3 |
| 5.75 | -2 |
| 6.75 | -1 |
| 7.75 | 0 |
| 9.75 | 0 |

**acetic acid, CC(=O)O and fluorobenzene, Fc1ccccc1, H···F**

| distance (Å) | energy (kJ/mol) |
| --- | --- |
| 1.52 | -5 |
| 1.72 | -20 |
| 1.92 | -23 |
| 2.12 | -21 |
| 2.32 | -18 |
| 2.62 | -14 |
| 2.92 | -10 |
| 3.42 | -6 |
| 3.92 | -4 |
| 4.92 | -2 |
| 5.92 | -1 |
| 7.92 | 0 |

**COCCO and hydrogen cyanide, C#N, O···H**

| distance (Å) | energy (kJ/mol) |
| --- | --- |
| 1.58 | -11 |
| 1.78 | -24 |
| 1.98 | -27 |
| 2.18 | -25 |
| 2.38 | -22 |
| 2.68 | -17 |
| 2.98 | -13 |
| 3.48 | -9 |
| 3.98 | -6 |
| 4.98 | -3 |
| 5.98 | -2 |
| 7.98 | -1 |